# Deprotonation enthalpies of CC(=O)OCPOc1ccccc1, computed (gas phase, 298.15 K, from a machine-learned potential, ±2 kJ/mol)

ion formed	atom	deprotonation enthalpy (kJ/mol)
[CH2-]C(=O)OCPOc1ccccc1	C	1536.7